**Dissociation curves (computed, gas phase, molecules kept rigid in the shapes that they have in contact, zero with the same shapes far apart, from a machine-learned potential, ±0.1 kcal/mol)**

CC(=O)CC=S and CO, C···O:

| distance (Å) | energy (kcal/mol) |
| --- | --- |
| 2.54 | -3.1 |
| 2.74 | -5.3 |
| 2.94 | -5.8 |
| 3.14 | -5.5 |
| 3.34 | -4.9 |
| 3.64 | -3.9 |
| 3.94 | -3.1 |
| 4.44 | -2.0 |
| 4.94 | -1.4 |
| 5.94 | -0.7 |
| 6.94 | -0.4 |
| 8.94 | -0.2 |

CC(O)(O)CN and CC(C)=O, H···O:

| distance (Å) | energy (kcal/mol) |
| --- | --- |
| 1.64 | -4.0 |
| 1.84 | -7.9 |
| 2.04 | -8.7 |
| 2.24 | -8.3 |
| 2.44 | -7.3 |
| 2.74 | -5.7 |
| 3.04 | -4.3 |
| 3.54 | -2.7 |
| 4.04 | -1.7 |
| 5.04 | -0.7 |
| 6.04 | -0.3 |
| 8.04 | -0.1 |

C=C(C)[C@@H](C)Br and Cl, Br···H:

| distance (Å) | energy (kcal/mol) |
| --- | --- |
| 2.19 | -2.6 |
| 2.39 | -4.0 |
| 2.59 | -4.3 |
| 2.79 | -4.1 |
| 2.99 | -3.7 |
| 3.29 | -3.0 |
| 3.59 | -2.4 |
| 4.09 | -1.6 |
| 4.59 | -1.0 |
| 5.59 | -0.5 |
| 6.59 | -0.2 |
| 8.59 | -0.1 |

C=O and CC(=O)O, O···H:

| distance (Å) | energy (kcal/mol) |
| --- | --- |
| 1.39 | -2.1 |
| 1.59 | -8.5 |
| 1.79 | -9.8 |
| 1.99 | -9.1 |
| 2.19 | -7.8 |
| 2.49 | -5.7 |
| 2.79 | -4.2 |
| 3.29 | -2.5 |
| 3.79 | -1.5 |
| 4.79 | -0.7 |
| 5.79 | -0.4 |
| 7.79 | -0.1 |